Geometry and vibrations (computed, gas phase, Å, at the energy minimum)

**C=CC[C@H]1CC[C@@H]1OC(C)=O, C9H14O2**

Frequencies (harmonic, cm-1): 41, 59, 60, 76, 96, 135, 191, 230, 263, 343, 393, 411, 421, 522, 576, 612, 674, 720, 790, 804, 878, 917, 926, 935, 949, 956, 1005, 1021, 1044, 1073, 1080, 1104, 1117, 1158, 1180, 1219, 1249, 1254, 1265, 1271, 1287, 1307, 1315, 1342, 1380, 1405, 1420, 1457, 1481, 1484, 1488, 1491, 1513, 1691, 1791, 3030, 3051, 3066, 3073, 3076, 3082, 3102, 3132, 3138, 3141, 3145, 3162, 3182, 3230
Zero-point energy: 135.1 kcal/mol
Entropy at 298.15 K (vibrations below 60 cm^-1 counted as 60): 457.4 J/(mol K)
Rotational constants (GHz): 1.660, 0.763, 0.582

25
C=CC[C@H]1CC[C@@H]1OC(C)=O
C 1.708 -0.410 0.247
C 0.285 -0.924 0.431
C -1.741 0.416 -3.396
C -0.291 -1.117 1.854
H -1.232 0.965 -4.181
H 2.754 2.182 2.334
H 3.088 0.372 2.500
H 1.491 1.780 0.295
H -2.756 0.787 -3.276
C 1.934 0.949 0.833
O -1.574 -0.122 -1.118
C 2.625 1.181 1.948
H 2.393 -1.125 0.709
H -1.803 -0.639 -3.654
O 0.004 1.240 -1.957
C -1.677 -0.717 1.294
H -2.337 -0.113 1.911
H -0.192 -2.100 2.305
C -0.932 -0.025 0.156
H -0.719 1.020 0.373
H 1.935 -0.379 -0.820
H 0.145 -1.849 -0.132
C -0.991 0.577 -2.108
H -2.214 -1.586 0.917
H 0.097 -0.361 2.535

**C=CC[C@H]1CC[C@H]1Oc1ccccc1, C13H16O**

Frequencies (harmonic, cm-1): 33, 50, 72, 91, 117, 146, 185, 237, 283, 327, 354, 400, 420, 426, 516, 584, 606, 628, 638, 670, 703, 765, 775, 832, 836, 872, 889, 899, 920, 933, 954, 966, 977, 988, 996, 1015, 1019, 1042, 1046, 1090, 1102, 1126, 1147, 1170, 1180, 1192, 1214, 1244, 1257, 1267, 1272, 1281, 1311, 1317, 1330, 1333, 1359, 1384, 1388, 1459, 1486, 1488, 1491, 1509, 1532, 1636, 1652, 1693, 3031, 3034, 3058, 3075, 3081, 3084, 3127, 3137, 3145, 3146, 3183, 3190, 3204, 3211, 3220, 3235
Zero-point energy: 161.9 kcal/mol
Entropy at 298.15 K (vibrations below 60 cm^-1 counted as 60): 472.8 J/(mol K)
Rotational constants (GHz): 1.226, 0.394, 0.349

30
C=CC[C@H]1CC[C@H]1Oc1ccccc1
H 2.959 -2.595 3.221
H -0.493 0.189 1.927
C 0.161 1.483 0.204
C 1.449 2.198 0.612
H -1.934 -1.023 -4.499
C -3.131 -0.586 -1.367
C 0.389 0.454 1.343
C -2.054 0.097 -0.801
C 2.737 -1.968 2.370
C -0.898 -0.032 -2.917
H -2.096 0.395 0.235
C 1.346 1.489 1.984
H 0.431 -1.356 0.198
C -0.937 0.376 -1.583
O 0.169 1.031 -1.133
H 0.846 2.106 2.727
C -3.100 -0.994 -2.692
H 1.987 -0.549 0.294
H 3.574 -1.587 1.799
H 2.285 1.821 0.026
H -0.018 0.196 -3.502
C 1.482 -1.683 2.024
H -0.724 2.097 0.387
C 1.098 -0.811 0.871
C -1.973 -0.712 -3.464
H 1.448 3.284 0.586
H 0.667 -2.084 2.619
H -3.937 -1.525 -3.121
H 2.264 1.090 2.410
H -3.997 -0.800 -0.756

**C=CC[C@H]1CC[C@@H]1Oc1ccccc1, C13H16O**

Frequencies (harmonic, cm-1): 31, 44, 63, 74, 128, 138, 156, 222, 235, 339, 366, 416, 420, 435, 512, 528, 587, 599, 624, 690, 703, 765, 782, 830, 833, 858, 884, 899, 934, 935, 953, 955, 977, 996, 1015, 1017, 1040, 1045, 1070, 1098, 1101, 1128, 1150, 1170, 1182, 1192, 1218, 1243, 1254, 1258, 1263, 1282, 1305, 1315, 1330, 1335, 1358, 1376, 1416, 1459, 1484, 1489, 1491, 1508, 1532, 1636, 1652, 1694, 3018, 3022, 3054, 3066, 3072, 3073, 3130, 3138, 3141, 3146, 3183, 3189, 3203, 3211, 3222, 3235
Zero-point energy: 161.7 kcal/mol
Entropy at 298.15 K (vibrations below 60 cm^-1 counted as 60): 478.7 J/(mol K)
Rotational constants (GHz): 2.076, 0.284, 0.266

30
C=CC[C@H]1CC[C@@H]1Oc1ccccc1
C 1.171 3.853 0.511
H 0.069 -4.846 1.632
C 0.701 2.540 0.464
H -0.937 -5.885 0.483
C -0.415 -4.958 0.671
C 1.520 4.528 -0.648
H 1.259 4.344 1.470
H 1.055 -2.512 -0.842
H -2.235 0.584 0.259
O 0.138 0.625 -0.931
H 0.666 -0.121 0.918
H 1.664 4.392 -2.789
H -1.220 -1.500 -1.017
C -0.184 -0.110 0.228
C -0.360 -3.993 -0.245
C 0.317 -2.674 -0.051
C -1.511 0.170 0.959
H -0.860 -4.141 -1.198
C -1.673 -1.361 1.101
C 0.585 1.902 -0.768
H -2.668 -1.779 0.983
C 0.933 2.576 -1.939
H 0.426 2.038 1.378
C -0.677 -1.528 -0.069
H 1.881 5.545 -0.601
H -1.490 0.775 1.863
H 0.835 2.057 -2.882
H 0.854 -2.674 0.902
C 1.396 3.879 -1.876
H -1.242 -1.727 2.034